# Calculated acidities (isolated molecules, 298.15 K, ±0.02 eV)

## N#CC(N)(CS)CC(=O)O

ion formed              atom  deprotonation enthalpy (eV)
N#CC(N)(CS)CC(=O)[O-]   O     14.217
N#CC(N)(C[S-])CC(=O)O   S     14.629
N#CC(N)([CH-]C(=O)O)CS  C     15.119
N#CC([NH-])(CS)CC(=O)O  N     15.944

## CC(S)CC#N

ion formed    atom  deprotonation enthalpy (eV)
CC([S-])CC#N  S     14.778

## Cc1cccc(OCC=O)c1

ion formed            atom  deprotonation enthalpy (eV)
Cc1cccc(O[CH-]C=O)c1  C     15.381

## NC(=O)C1CCN(CO)CC1

ion formed              atom  deprotonation enthalpy (eV)
[NH-]C(=O)C1CCN(CO)CC1  N     15.421
NC(=O)[C-]1CCN(CO)CC1   C     16.083

## O=[N+]([O-])c1csc(O)n1

ion formed                 atom  deprotonation enthalpy (eV)
O=[N+]([O-])c1csc([O-])n1  O     13.710

## Nc1cc(-c2ccccc2)cc(C(F)(F)F)c1

ion formed                          atom  deprotonation enthalpy (eV)
[NH-]c1cc(-c2ccccc2)cc(C(F)(F)F)c1  N     15.386